**Conformers (computed, isolated molecules, atoms numbered as in the SMILES, hydrogens last, ±0.1 kcal/mol)**

**CSCC(=N)OCCCO**

conformer	shape	relative energy (kcal/mol)
1	C1-S2-C3-C4 -72°; S2-C3-C4-N5 -16°; C3-C4-O6-C7 -178°; C4-O6-C7-C8 -97°; O6-C7-C8-C9 66°; hydrogen bond O10-H···N5 1.97 Å	0.00
2	C1-S2-C3-C4 66°; S2-C3-C4-N5 -101°; C3-C4-O6-C7 -172°; C4-O6-C7-C8 -99°; O6-C7-C8-C9 66°; hydrogen bond O10-H···N5 1.97 Å	1.76
3	C1-S2-C3-C4 63°; S2-C3-C4-N5 -113°; C3-C4-O6-C7 -179°; C4-O6-C7-C8 82°; O6-C7-C8-C9 57°	2.94
4	C1-S2-C3-C4 -70°; S2-C3-C4-N5 -20°; C3-C4-O6-C7 -179°; C4-O6-C7-C8 82°; O6-C7-C8-C9 61°	3.57
5	C1-S2-C3-C4 -59°; S2-C3-C4-N5 123°; C3-C4-O6-C7 177°; C4-O6-C7-C8 -170°; O6-C7-C8-C9 61°	3.70

**CSCC(=N)OCCN**

conformer	shape	relative energy (kcal/mol)
1	C1-S2-C3-C4 72°; S2-C3-C4-N5 16°; C3-C4-O6-C7 -177°; C4-O6-C7-C8 179°; O6-C7-C8-N9 -62°	0.00
2	C1-S2-C3-C4 72°; S2-C3-C4-N5 16°; C3-C4-O6-C7 -178°; C4-O6-C7-C8 -176°; O6-C7-C8-N9 63°	0.04
3	C1-S2-C3-C4 -72°; S2-C3-C4-N5 -15°; C3-C4-O6-C7 178°; C4-O6-C7-C8 -85°; O6-C7-C8-N9 -63°	0.54
4	C1-S2-C3-C4 72°; S2-C3-C4-N5 16°; C3-C4-O6-C7 -178°; C4-O6-C7-C8 -179°; O6-C7-C8-N9 180°	0.89
5	C1-S2-C3-C4 64°; S2-C3-C4-N5 -104°; C3-C4-O6-C7 -167°; C4-O6-C7-C8 77°; O6-C7-C8-N9 54°	0.90

**CSCC(=N)OCOc1ccccc1**

conformer	shape	relative energy (kcal/mol)
1	C1-S2-C3-C4 71°; S2-C3-C4-N5 16°; C3-C4-O6-C7 176°; C4-O6-C7-O8 -79°; O6-C7-O8-C9 -73°	0.00
2	C1-S2-C3-C4 71°; S2-C3-C4-N5 17°; C3-C4-O6-C7 180°; C4-O6-C7-O8 -174°; O6-C7-O8-C9 -77°	0.33
3	C1-S2-C3-C4 74°; S2-C3-C4-N5 12°; C3-C4-O6-C7 -175°; C4-O6-C7-O8 160°; O6-C7-O8-C9 -76°	0.46
4	C1-S2-C3-C4 68°; S2-C3-C4-N5 -99°; C3-C4-O6-C7 -171°; C4-O6-C7-O8 177°; O6-C7-O8-C9 -79°	1.31
5	C1-S2-C3-C4 66°; S2-C3-C4-N5 -103°; C3-C4-O6-C7 177°; C4-O6-C7-O8 -82°; O6-C7-O8-C9 -72°	1.85

**CSCC(=N)OCc1ccc(C(F)(F)F)cc1**

conformer	shape	relative energy (kcal/mol)
1	C1-S2-C3-C4 71°; S2-C3-C4-N5 16°; C3-C4-O6-C7 178°; C4-O6-C7-C8 -82°; O6-C7-C8-C9 -73°	0.00
2	C1-S2-C3-C4 -70°; S2-C3-C4-N5 -19°; C3-C4-O6-C7 -178°; C4-O6-C7-C8 78°; O6-C7-C8-C9 62°	0.03
3	C1-S2-C3-C4 59°; S2-C3-C4-N5 -105°; C3-C4-O6-C7 -164°; C4-O6-C7-C8 73°; O6-C7-C8-C9 -121°	0.53
4	C1-S2-C3-C4 72°; S2-C3-C4-N5 15°; C3-C4-O6-C7 -178°; C4-O6-C7-C8 178°; O6-C7-C8-C9 144°	0.66
5	C1-S2-C3-C4 71°; S2-C3-C4-N5 17°; C3-C4-O6-C7 -178°; C4-O6-C7-C8 -178°; O6-C7-C8-C9 84°	0.72

**CSCC(=N)OCc1ccncc1**

conformer	shape	relative energy (kcal/mol)
1	C1-S2-C3-C4 70°; S2-C3-C4-N5 18°; C3-C4-O6-C7 176°; C4-O6-C7-C8 -77°; O6-C7-C8-C9 -59°	0.00
2	C1-S2-C3-C4 -71°; S2-C3-C4-N5 -17°; C3-C4-O6-C7 178°; C4-O6-C7-C8 180°; O6-C7-C8-C9 -167°	0.17
3	C1-S2-C3-C4 62°; S2-C3-C4-N5 -102°; C3-C4-O6-C7 -171°; C4-O6-C7-C8 74°; O6-C7-C8-C9 -150°	0.26
4	C1-S2-C3-C4 -72°; S2-C3-C4-N5 -13°; C3-C4-O6-C7 177°; C4-O6-C7-C8 -179°; O6-C7-C8-C9 -38°	0.34
5	C1-S2-C3-C4 -72°; S2-C3-C4-N5 -14°; C3-C4-O6-C7 178°; C4-O6-C7-C8 -177°; O6-C7-C8-C9 48°	0.39

**CSCOC(=N)CC(=O)O**

conformer	shape	relative energy (kcal/mol)
1	C1-S2-C3-O4 70°; S2-C3-O4-C5 179°; C3-O4-C5-N6 -1°; O4-C5-C7-C8 180°; C5-C7-C8-O9 0°; hydrogen bond N6-H···O9 2.06 Å	0.00
2	C1-S2-C3-O4 70°; S2-C3-O4-C5 -167°; C3-O4-C5-N6 -8°; O4-C5-C7-C8 -71°; C5-C7-C8-O9 -6°	0.72
3	C1-S2-C3-O4 76°; S2-C3-O4-C5 -102°; C3-O4-C5-N6 -5°; O4-C5-C7-C8 -60°; C5-C7-C8-O9 137°	1.20
4	C1-S2-C3-O4 -69°; S2-C3-O4-C5 -180°; C3-O4-C5-N6 1°; O4-C5-C7-C8 170°; C5-C7-C8-O9 -169°; hydrogen bond O10-H···N6 1.73 Å	1.46
5	C1-S2-C3-O4 -68°; S2-C3-O4-C5 -175°; C3-O4-C5-N6 -1°; O4-C5-C7-C8 -54°; C5-C7-C8-O9 129°	1.54